# Reaction enthalpies from bond strengths, calculated (isolated molecules, 298.15 K, bond dissociation enthalpies in kcal/mol, machine-learned potential, ±0.6 kcal/mol)

CC(=O)Nc1cc(Cl)cnn1 + ClCl → CC(=O)Nc1cc(Cl)c(Cl)nn1 + Cl; broken C-H in CC(=O)Nc1cc(Cl)cnn1 111.1, Cl-Cl in ClCl 57.8; formed C-Cl in CC(=O)Nc1cc(Cl)c(Cl)nn1 92.9, H-Cl in Cl 103.0; ΔH 168.9 - 195.9 = -27.0 kcal/mol